# Reaction enthalpies from bond strengths, calculated (gas phase, 298.15 K, bond dissociation enthalpies in kJ/mol, from a machine-learned potential, ±1.8 kJ/mol)

OCC#CCl + CCl (chloromethane) → CC#CCl + OCCl
Broken: C-C in OCC#CCl 497, C-Cl in CCl (chloromethane) 350
Formed: C-C in CC#CCl 525, C-Cl in OCCl 348
ΔH = 847 - 873 = -26 kJ/mol